Conformers, calculated (gas phase, atoms numbered as in the SMILES, hydrogens last, from a machine-learned potential, ±0.1 kcal/mol):

N[C@H]1C[C@@H](CO)CO1

conformer	shape	ΔE (kcal/mol)
1	H9-N1-C2-C3 -168°; C3-C4-C5-O6 63°; C4-C5-O6-H17 -15°; hydrogen bond O6-H···N1 1.91 Å	0.00
2	H9-N1-C2-C3 -63°; C3-C4-C5-O6 177°; C4-C5-O6-H17 -179°	1.75
3	H9-N1-C2-C3 180°; C3-C4-C5-O6 -65°; C4-C5-O6-H17 -178°	2.01
4	H9-N1-C2-C3 -63°; C3-C4-C5-O6 -67°; C4-C5-O6-H17 63°	2.11
5	H9-N1-C2-C3 -179°; C3-C4-C5-O6 56°; C4-C5-O6-H17 -179°	2.13

CN[C@H]1OCCCN1Cc1nn[nH]n1

conformer	shape	ΔE (kcal/mol)
1	C1-N2-C3-O4 71°; C7-N8-C9-C10 -56°; N8-C9-C10-N11 -67°; N2 on C3 equatorial; C9 on N8 equatorial	0.00
2	C1-N2-C3-O4 63°; C7-N8-C9-C10 74°; N8-C9-C10-N11 -95°; N2 on C3 equatorial; C9 on N8 equatorial	0.26
3	C1-N2-C3-O4 62°; C7-N8-C9-C10 158°; N8-C9-C10-N11 -41°; N2 on C3 equatorial; C9 on N8 equatorial	1.62
4	C1-N2-C3-O4 66°; C7-N8-C9-C10 -82°; N8-C9-C10-N11 -77°; N2 on C3 equatorial; C9 on N8 axial	2.20
5	C1-N2-C3-O4 62°; C7-N8-C9-C10 52°; N8-C9-C10-N11 80°; N2 on C3 axial; C9 on N8 equatorial; hydrogen bond N2-H···N11 2.14 Å	2.57

CCOCC(F)(F)[C@H]1[C@H](C)c2c(cnn2C(F)(F)F)C[C@@]1(C)C=O

conformer	shape	ΔE (kcal/mol)
1	C1-C2-O3-C4 -73°; C2-O3-C4-C5 -175°; O3-C4-C5-F6 172°; C4-C5-C8-C9 -86°; N14-N15-C16-F17 -38°	0.00
2	C1-C2-O3-C4 67°; C2-O3-C4-C5 163°; O3-C4-C5-F6 175°; C4-C5-C8-C9 -86°; N14-N15-C16-F17 -39°	0.47
3	C1-C2-O3-C4 -172°; C2-O3-C4-C5 -89°; O3-C4-C5-F6 -176°; C4-C5-C8-C9 174°; N14-N15-C16-F17 -159°	2.04
4	C1-C2-O3-C4 -172°; C2-O3-C4-C5 -86°; O3-C4-C5-F6 64°; C4-C5-C8-C9 39°; N14-N15-C16-F17 -38°	2.88

CCOCC(F)(F)[C@H]1[C@@H](C)c2c(cnn2C(F)(F)F)C[C@@]1(C)C=O

conformer	shape	ΔE (kcal/mol)
1	C1-C2-O3-C4 177°; C2-O3-C4-C5 -178°; O3-C4-C5-F6 176°; C4-C5-C8-C9 41°; N14-N15-C16-F17 -164°	0.00
2	C1-C2-O3-C4 172°; C2-O3-C4-C5 85°; O3-C4-C5-F6 -75°; C4-C5-C8-C9 41°; N14-N15-C16-F17 176°	0.88
3	C1-C2-O3-C4 -72°; C2-O3-C4-C5 -174°; O3-C4-C5-F6 177°; C4-C5-C8-C9 41°; N14-N15-C16-F17 -165°	1.30
4	C1-C2-O3-C4 -177°; C2-O3-C4-C5 -95°; O3-C4-C5-F6 -58°; C4-C5-C8-C9 41°; N14-N15-C16-F17 -84°	3.42
5	C1-C2-O3-C4 176°; C2-O3-C4-C5 178°; O3-C4-C5-F6 -175°; C4-C5-C8-C9 -54°; N14-N15-C16-F17 -109°	4.68

Nc1ccc(C(=O)CCC=O)cc1

conformer	shape	ΔE (kcal/mol)
1	H14-N1-C2-C3 158°; C4-C5-C6-O7 -179°; C5-C6-C8-C9 -176°; C6-C8-C9-C10 72°; C8-C9-C10-O11 14°	0.00
2	H14-N1-C2-C3 158°; C4-C5-C6-O7 -1°; C5-C6-C8-C9 -180°; C6-C8-C9-C10 -179°; C8-C9-C10-O11 0°	0.22
3	H14-N1-C2-C3 159°; C4-C5-C6-O7 -179°; C5-C6-C8-C9 -179°; C6-C8-C9-C10 71°; C8-C9-C10-O11 105°	1.70
4	H14-N1-C2-C3 24°; C4-C5-C6-O7 -179°; C5-C6-C8-C9 176°; C6-C8-C9-C10 61°; C8-C9-C10-O11 -168°	1.82

O=[N+]([O-])CC(O)(O)C1CC1

conformer	shape	ΔE (kcal/mol)
1	O1-N2-C4-C5 -128°; N2-C4-C5-O6 55°; C4-C5-O6-H13 -178°; C4-C5-O7-H14 46°; C4-C5-C8-C9 155°; hydrogen bond O7-H···O3 1.96 Å	0.00
2	O1-N2-C4-C5 -129°; N2-C4-C5-O6 56°; C4-C5-O6-H13 -159°; C4-C5-O7-H14 44°; C4-C5-C8-C9 -78°; hydrogen bond O7-H···O3 1.95 Å	0.89
3	O1-N2-C4-C5 118°; N2-C4-C5-O6 67°; C4-C5-O6-H13 -36°; C4-C5-O7-H14 176°; C4-C5-C8-C9 162°; hydrogen bond O6-H···O3 1.98 Å	2.08
4	O1-N2-C4-C5 -85°; N2-C4-C5-O6 169°; C4-C5-O6-H13 170°; C4-C5-O7-H14 41°; C4-C5-C8-C9 160°	2.51
5	O1-N2-C4-C5 71°; N2-C4-C5-O6 172°; C4-C5-O6-H13 -77°; C4-C5-O7-H14 -162°; C4-C5-C8-C9 -90°	3.13